**Conformers (calculated, gas phase, atoms numbered as in the SMILES, hydrogens last, machine-learned potential, ±0.1 kcal/mol)**

C1CCS[C@@H]2[C@H](CC1)CCC[C@@H]1COC[C@@H]12:

conformer: shape | ΔE (kcal/mol)
1: differs in other angles | 0.00
2: differs in other angles | 0.54
3: differs in other angles | 0.62
4: differs in other angles | 1.93
5: differs in other angles | 7.08

COc1ccc([C@@H](O)/C=C/C(=O)F)cc1:

1: C1-O2-C3-C4 1°; C5-C6-C7-O8 125°; C6-C7-O8-H22 -47°; C6-C7-C9-C10 -119°; C9-C10-C11-O12 -180° | 0.00
2: C1-O2-C3-C4 -180°; C5-C6-C7-O8 123°; C6-C7-O8-H22 -46°; C6-C7-C9-C10 -120°; C9-C10-C11-O12 180° | 0.08
3: C1-O2-C3-C4 179°; C5-C6-C7-O8 -64°; C6-C7-O8-H22 -42°; C6-C7-C9-C10 -119°; C9-C10-C11-O12 0° | 0.16
4: C1-O2-C3-C4 -180°; C5-C6-C7-O8 -47°; C6-C7-O8-H22 -53°; C6-C7-C9-C10 14°; C9-C10-C11-O12 179° | 1.13
5: C1-O2-C3-C4 179°; C5-C6-C7-O8 139°; C6-C7-O8-H22 -49°; C6-C7-C9-C10 110°; C9-C10-C11-O12 -180° | 1.38

COc1ccc([C@@H](O)/C=C\C(=O)F)cc1:

1: C1-O2-C3-C4 180°; C5-C6-C7-O8 -42°; C6-C7-O8-H22 -55°; C6-C7-C9-C10 95°; C9-C10-C11-O12 -9° | 0.00
2: C1-O2-C3-C4 -180°; C5-C6-C7-O8 140°; C6-C7-O8-H22 -55°; C6-C7-C9-C10 93°; C9-C10-C11-O12 -4° | 0.20
3: C1-O2-C3-C4 -179°; C5-C6-C7-O8 175°; C6-C7-O8-H22 -163°; C6-C7-C9-C10 164°; C9-C10-C11-O12 15°; hydrogen bond O8-H···O12 2.09 Å | 0.87
4: C1-O2-C3-C4 179°; C5-C6-C7-O8 -33°; C6-C7-O8-H22 -172°; C6-C7-C9-C10 103°; C9-C10-C11-O12 -9° | 1.01
5: C1-O2-C3-C4 -179°; C5-C6-C7-O8 154°; C6-C7-O8-H22 -173°; C6-C7-C9-C10 104°; C9-C10-C11-O12 -9° | 1.03

CS(=O)(=O)c1nc2ccc(N)nc2s1:

1: C1-S2-C5-N6 51°; C9-C10-N11-H20 26° | 0.00
2: C1-S2-C5-N6 -50°; C9-C10-N11-H20 166° | 0.06
3: C1-S2-C5-N6 -178°; C9-C10-N11-H20 166° | 4.49

N#CCC/C=C/C1CC1:

1: C2-C3-C4-C5 -63°; C3-C4-C5-C6 112°; C5-C6-C7-C8 20° | 0.00
2: C2-C3-C4-C5 60°; C3-C4-C5-C6 115°; C5-C6-C7-C8 19° | 0.01
3: C2-C3-C4-C5 -178°; C3-C4-C5-C6 -115°; C5-C6-C7-C8 22° | 0.28
4: C2-C3-C4-C5 179°; C3-C4-C5-C6 115°; C5-C6-C7-C8 19° | 0.28
5: C2-C3-C4-C5 64°; C3-C4-C5-C6 -112°; C5-C6-C7-C8 -37° | 0.99

C1CSC[C@@H]2CCC[C@H]2C1:

1: differs in other angles | 0.00
2: differs in other angles | 0.86
3: differs in other angles | 1.54
4: differs in other angles | 3.24
5: differs in other angles | 4.37